Conformers, computed (gas phase, atoms numbered as in the SMILES, hydrogens last, ±0.1 kcal/mol)

**CC(C)(C)c1ccc(NC(=O)[C@H]2[C@H](Cc3nnns3)C[C@H]2F)nc1**

conformer	shape	relative energy (kcal/mol)
1	C1-C2-C5-C6 180°; C7-C8-N9-C10 5°; C8-N9-C10-O11 2°; N9-C10-C12-C13 -149°; C12-C13-C14-C15 66°	0.00
2	C1-C2-C5-C6 58°; C7-C8-N9-C10 0°; C8-N9-C10-O11 1°; N9-C10-C12-C13 -155°; C12-C13-C14-C15 -170°	0.01
3	C1-C2-C5-C6 0°; C7-C8-N9-C10 -2°; C8-N9-C10-O11 -1°; N9-C10-C12-C13 -173°; C12-C13-C14-C15 -62°	0.21
4	C1-C2-C5-C6 -180°; C7-C8-N9-C10 -1°; C8-N9-C10-O11 -2°; N9-C10-C12-C13 -168°; C12-C13-C14-C15 -55°	0.54
5	C1-C2-C5-C6 -60°; C7-C8-N9-C10 3°; C8-N9-C10-O11 0°; N9-C10-C12-C13 -120°; C12-C13-C14-C15 -172°	0.89

**CC(C)(C)c1ccc(NC(=O)[C@H]2[C@@H](Cc3nnns3)C[C@H]2F)nc1**

conformer	shape	relative energy (kcal/mol)
1	C1-C2-C5-C6 -121°; C7-C8-N9-C10 -4°; C8-N9-C10-O11 2°; N9-C10-C12-C13 -121°; C12-C13-C14-C15 -81°	0.00
2	C1-C2-C5-C6 -59°; C7-C8-N9-C10 0°; C8-N9-C10-O11 0°; N9-C10-C12-C13 -107°; C12-C13-C14-C15 -77°	0.87
3	C1-C2-C5-C6 -2°; C7-C8-N9-C10 -3°; C8-N9-C10-O11 0°; N9-C10-C12-C13 -101°; C12-C13-C14-C15 177°	1.58
4	C1-C2-C5-C6 179°; C7-C8-N9-C10 -4°; C8-N9-C10-O11 0°; N9-C10-C12-C13 -104°; C12-C13-C14-C15 173°	1.78
5	C1-C2-C5-C6 119°; C7-C8-N9-C10 4°; C8-N9-C10-O11 1°; N9-C10-C12-C13 -127°; C12-C13-C14-C15 171°	2.30

**O=[N+]([O-])[C@H]1CCC[C@H]1Br**

conformer	shape	relative energy (kcal/mol)
1	O1-N2-C4-C5 -178°	0.00
2	O1-N2-C4-C5 -43°	0.22